**Conformers, computed (gas phase, atoms numbered as in the SMILES, hydrogens last, ±0.004 eV)**

**CC(=O)NC/N=C\c1cccs1**

conformer	shape	relative energy (eV)
1	C1-C2-N4-C5 177°; C2-N4-C5-N6 -175°; N4-C5-N6-C7 179°; N6-C7-C8-C9 -180°	0.000
2	C1-C2-N4-C5 -179°; C2-N4-C5-N6 179°; N4-C5-N6-C7 -180°; N6-C7-C8-C9 0°	0.010

**CO[C@H]1C[C@]2(C=O)CSCN[C@@]12CC(=O)c1cnco1**

conformer	shape	relative energy (eV)
1	C1-O2-C3-C4 179°; C4-C5-C6-O7 106°; N11-C12-C13-C14 57°; C12-C13-C14-O15 60°; C13-C14-C16-C17 178°; C4 on C5 equatorial; C6 on C5 axial; C13 on C12 axial; C3 on C12 equatorial; hydrogen bond N11-H···O7 2.06 Å	0.000
2	C1-O2-C3-C4 78°; C4-C5-C6-O7 -58°; N11-C12-C13-C14 58°; C12-C13-C14-O15 65°; C13-C14-C16-C17 -9°; C4 on C5 equatorial; C6 on C5 axial; C13 on C12 axial; C3 on C12 equatorial	0.007
3	C1-O2-C3-C4 -177°; C4-C5-C6-O7 -71°; N11-C12-C13-C14 63°; C12-C13-C14-O15 -2°; C13-C14-C16-C17 180°; C4 on C5 equatorial; C6 on C5 axial; C13 on C12 axial; C3 on C12 equatorial; hydrogen bond N11-H···O15 2.25 Å	0.031
4	C1-O2-C3-C4 74°; C4-C5-C6-O7 -57°; N11-C12-C13-C14 31°; C12-C13-C14-O15 -114°; C13-C14-C16-C17 -177°; C4 on C5 equatorial; C6 on C5 axial; C13 on C12 axial; C3 on C12 equatorial	0.045
5	C1-O2-C3-C4 79°; C4-C5-C6-O7 -66°; N11-C12-C13-C14 61°; C12-C13-C14-O15 5°; C13-C14-C16-C17 -179°; C4 on C5 equatorial; C6 on C5 axial; C13 on C12 axial; C3 on C12 equatorial	0.078

**c1ccc2sc(CCC[C@H]3CCCS3)nc2c1**

conformer	shape	relative energy (eV)
1	S5-C6-C7-C8 140°; C6-C7-C8-C9 -57°; C7-C8-C9-C10 -52°; C8-C9-C10-C11 -175°	0.000
2	S5-C6-C7-C8 62°; C6-C7-C8-C9 61°; C7-C8-C9-C10 179°; C8-C9-C10-C11 180°	0.001
3	S5-C6-C7-C8 -68°; C6-C7-C8-C9 -59°; C7-C8-C9-C10 -180°; C8-C9-C10-C11 179°	0.007
4	S5-C6-C7-C8 -60°; C6-C7-C8-C9 -61°; C7-C8-C9-C10 177°; C8-C9-C10-C11 180°	0.008
5	S5-C6-C7-C8 -119°; C6-C7-C8-C9 65°; C7-C8-C9-C10 178°; C8-C9-C10-C11 67°	0.030

**NC(=O)[C@H]1CCCC[C@H]1Cl**

conformer	shape	relative energy (eV)
1	H11-N1-C2-O3 165°; N1-C2-C4-C5 -6°; C2 on C4 equatorial; Cl10 on C9 axial	0.000
2	H11-N1-C2-O3 -161°; N1-C2-C4-C5 127°; C2 on C4 axial; Cl10 on C9 equatorial	0.031
3	H11-N1-C2-O3 5°; N1-C2-C4-C5 -156°; C2 on C4 axial; Cl10 on C9 equatorial	0.047

**C[C@H]([C@@H]1NC[C@H]1NN)[C@@H]1CCCS1**

conformer	shape	relative energy (eV)
1	C1-C2-C3-N4 53°; C5-C6-N7-N8 166°; C6-N7-N8-H24 -34°; C1-C2-C9-C10 -56°	0.000
2	C1-C2-C3-N4 160°; C5-C6-N7-N8 -77°; C6-N7-N8-H24 -85°; C1-C2-C9-C10 -176°	0.037
3	C1-C2-C3-N4 -68°; C5-C6-N7-N8 172°; C6-N7-N8-H24 86°; C1-C2-C9-C10 47°	0.048
4	C1-C2-C3-N4 160°; C5-C6-N7-N8 -75°; C6-N7-N8-H24 -84°; C1-C2-C9-C10 -56°	0.055
5	C1-C2-C3-N4 173°; C5-C6-N7-N8 -78°; C6-N7-N8-H24 -32°; C1-C2-C9-C10 56°	0.068

**COP(=O)(OC)OC[SiH3]**

conformer	shape	relative energy (eV)
1	C1-O2-P3-O4 -41°; O2-P3-O5-C6 85°; O2-P3-O7-C8 -172°; P3-O7-C8-Si9 174°	0.000
2	C1-O2-P3-O4 45°; O2-P3-O5-C6 -84°; O2-P3-O7-C8 171°; P3-O7-C8-Si9 -160°	0.000
3	C1-O2-P3-O4 -46°; O2-P3-O5-C6 88°; O2-P3-O7-C8 -168°; P3-O7-C8-Si9 -76°	0.016
4	C1-O2-P3-O4 179°; O2-P3-O5-C6 -89°; O2-P3-O7-C8 176°; P3-O7-C8-Si9 -172°	0.036
5	C1-O2-P3-O4 -51°; O2-P3-O5-C6 -50°; O2-P3-O7-C8 -161°; P3-O7-C8-Si9 -75°	0.057